Geometry, calculated (gas phase, Å, at the energy minimum)

30
C10H14N2O3S
C 2.13 1.18 1.24
C -3.63 -0.64 -2.80
H 1.91 3.03 2.32
H -0.89 1.76 -0.91
O -0.11 -1.99 -0.26
C 1.73 1.96 2.32
H 2.61 1.65 0.39
H -3.22 -1.55 -3.23
N -2.06 0.07 -1.08
S 0.89 -1.31 -1.04
C -2.49 0.24 -2.37
H 0.79 1.97 4.25
H -4.28 -0.90 -1.97
C 1.90 -0.19 1.24
C -0.83 0.70 -0.69
C 1.27 -0.78 2.33
N 0.35 0.19 -1.39
H -2.29 -0.80 -0.62
O -1.96 1.05 -3.11
H -4.20 -0.13 -3.58
C 0.87 -0.01 3.41
C 2.28 -1.01 0.04
H -0.69 0.56 0.38
H 2.62 -2.01 0.31
H 0.33 0.35 -2.39
H 1.08 -1.85 2.33
H 3.03 -0.53 -0.57
H 0.39 -0.48 4.26
C 1.10 1.37 3.41
O 1.39 -1.88 -2.25

Structure: CC(=O)NCNS(=O)(=O)Cc1ccccc1

23
C10H11FO
C -2.37 1.93 0.34
H -2.22 1.82 -0.74
C 3.30 -0.48 -0.03
C 2.53 0.67 0.05
H -1.25 0.16 -1.46
H -1.19 -1.59 -1.30
C 2.70 -1.69 -0.36
H 0.87 -2.68 -0.88
F -1.35 2.74 0.84
C -0.93 -0.65 -0.80
C -1.70 -0.59 0.49
H -2.46 0.67 2.12
C -2.34 0.61 1.04
C 1.33 -1.74 -0.62
H -3.31 2.44 0.52
C 1.16 0.62 -0.21
H 2.98 1.62 0.30
H 4.36 -0.44 0.17
H 0.56 1.52 -0.14
H -1.41 -1.34 1.22
H 3.30 -2.59 -0.42
C 0.55 -0.59 -0.55
O -3.12 -0.41 0.41

Structure: FC[C@H]1O[C@H]1Cc1ccccc1

21
C7H8N2O4
H 0.40 -2.04 4.26
C 0.85 -1.07 4.04
H -1.17 3.47 -3.00
N -0.03 0.07 0.10
C 0.99 -1.76 -0.74
H 1.93 -1.15 4.18
C -0.10 0.07 -1.21
N 0.50 -1.02 -1.76
O 0.55 -0.67 2.71
O -0.72 0.90 -3.32
O -1.29 2.07 -1.47
H 0.55 -1.20 -2.75
C -1.91 3.04 -2.33
H 1.52 -2.69 -0.87
H -2.31 3.79 -1.67
C -0.73 1.05 -2.12
H -2.70 2.57 -2.91
C 0.99 -1.51 1.77
C 0.65 -1.07 0.41
O 1.59 -2.53 2.00
H 0.43 -0.30 4.68

Structure: COC(=O)c1c[nH]c(C(=O)OC)n1

22
C10H10OS
H -3.22 2.54 -1.22
H -0.80 2.69 -0.75
H 3.22 0.28 2.04
H -2.45 -3.00 -0.06
S -3.50 -2.23 -0.36
C 3.86 -1.17 0.68
C 0.85 0.74 0.00
C -2.67 1.65 -0.93
H 3.45 0.90 0.42
H 1.33 1.63 -0.40
C -1.25 -0.62 -0.20
C -3.33 0.44 -0.82
O 3.40 -2.23 0.33
C -2.61 -0.71 -0.46
C 3.03 0.05 0.99
C 1.58 -0.12 0.72
H -0.69 -1.51 0.05
H -4.39 0.37 -1.03
C -0.58 0.61 -0.29
H 1.12 -1.01 1.15
H 4.95 -1.05 0.81
C -1.31 1.74 -0.67

Structure: O=CC/C=C/c1cccc(S)c1

17
C5H6BF3O2
O 0.24 1.46 3.27
C -0.00 0.52 0.89
F -0.19 1.71 -1.93
H -0.06 -1.71 -3.16
C 0.21 -1.64 -2.12
O 1.13 -0.65 2.81
H -0.23 2.21 2.89
C 0.25 -0.49 0.04
H -0.54 1.39 0.53
H 0.79 -1.35 0.41
C -0.88 0.56 -2.00
F -1.15 0.35 -3.29
H 1.37 -0.58 3.73
C -0.12 -0.58 -1.37
B 0.47 0.46 2.37
F -2.05 0.77 -1.38
H 0.76 -2.46 -1.68

Structure: C=C(/C=C/B(O)O)C(F)(F)F

27
C10H16O
C -1.14 0.99 0.54
H -0.73 -1.67 0.04
H 0.59 -0.28 3.25
H -0.28 1.43 0.03
H -1.65 -1.45 2.93
H -1.81 0.59 -0.22
C 0.24 0.49 2.56
C 1.24 -0.87 0.03
C 0.68 1.34 -2.94
O 1.44 -0.08 -4.69
H 2.08 -0.52 0.62
H 1.31 1.71 -2.13
H -2.46 0.11 2.77
H 0.21 -2.04 1.47
C 1.40 -0.95 -1.26
C -0.71 -0.10 1.52
H -2.63 -1.10 1.50
H -0.28 1.25 3.15
C -0.03 -1.25 0.76
C 1.24 0.06 -3.50
H 0.60 2.08 -3.73
C 1.55 -1.05 -2.56
H -0.31 1.15 -2.51
H 1.11 0.96 2.10
H -1.66 1.79 1.07
H 1.92 -1.95 -3.02
C -1.94 -0.67 2.22

Structure: CC(=O)C=C=CCC(C)(C)C